Calculated conformers (gas phase, atoms numbered as in the SMILES, hydrogens last, machine-learned potential, ±0.1 kcal/mol)

**FC(F)[C@@H]1C[C@@H]2SCC[C@@H]2[C@H]2CCCC[C@@H]21**

| conformer | shape | energy above the lowest (kcal/mol) |
| --- | --- | --- |
| 1 | F1-C2-C4-C5 -54° | 0.00 |
| 2 | F1-C2-C4-C5 75° | 1.18 |
| 3 | F1-C2-C4-C5 -175° | 1.31 |
| 4 | F1-C2-C4-C5 52° | 2.11 |
| 5 | F1-C2-C4-C5 -178° | 5.21 |

**FC(F)[C@@H]1C[C@@H]2SCC[C@H]2[C@@H]2CCCC[C@H]21**

| conformer | shape | energy above the lowest (kcal/mol) |
| --- | --- | --- |
| 1 | F1-C2-C4-C5 -54°; C2 on C4 equatorial; S7 on C6 equatorial; C9 on C10 equatorial; C12 on C11 equatorial; C15 on C16 equatorial; C10 on C11 equatorial; C4 on C16 equatorial | 0.00 |
| 2 | F1-C2-C4-C5 81°; C2 on C4 equatorial; S7 on C6 equatorial; C9 on C10 equatorial; C12 on C11 equatorial; C15 on C16 equatorial; C10 on C11 equatorial; C4 on C16 equatorial | 0.73 |
| 3 | F1-C2-C4-C5 62° | 5.24 |
| 4 | F1-C2-C4-C5 74° | 6.22 |

**FC(F)[C@@H]1C[C@H]2SCC[C@@H]2[C@@H]2CCCC[C@@H]21**

| conformer | shape | energy above the lowest (kcal/mol) |
| --- | --- | --- |
| 1 | F1-C2-C4-C5 -178° | 0.00 |
| 2 | F1-C2-C4-C5 -179° | 1.02 |
| 3 | F1-C2-C4-C5 61° | 1.05 |
| 4 | F1-C2-C4-C5 -65° | 2.11 |
| 5 | F1-C2-C4-C5 -53° | 3.25 |

**FC(F)[C@@H]1C[C@@H]2SCS[C@@H]2C1**

| conformer | shape | energy above the lowest (kcal/mol) |
| --- | --- | --- |
| 1 | F1-C2-C4-C5 -180° | 0.00 |
| 2 | F1-C2-C4-C5 -179° | 0.65 |

**FC(F)[C@H]1C[C@@H]2SCS[C@@H]2C1**

| conformer | shape | energy above the lowest (kcal/mol) |
| --- | --- | --- |
| 1 | F1-C2-C4-C5 60° | 0.00 |
| 2 | F1-C2-C4-C5 57° | 0.12 |
| 3 | F1-C2-C4-C5 -59° | 0.24 |

**FC(F)[C@@H]1CC[C@@H](C(F)(F)F)[C@@H]2C[C@@H](OCc3ccc[nH]3)O[C@H]2N1**

| conformer | shape | energy above the lowest (kcal/mol) |
| --- | --- | --- |
| 1 | F1-C2-C4-C5 66°; C6-C7-C8-F9 -54°; C13-C14-O15-C16 -178°; C14-O15-C16-C17 -102°; O15-C16-C17-C18 -119°; hydrogen bond N21-H···O22 2.09 Å | 0.00 |
| 2 | F1-C2-C4-C5 -171°; C6-C7-C8-F9 -174°; C13-C14-O15-C16 178°; C14-O15-C16-C17 -116°; O15-C16-C17-C18 -121° | 2.21 |
| 3 | F1-C2-C4-C5 66°; C6-C7-C8-F9 -173°; C13-C14-O15-C16 167°; C14-O15-C16-C17 49°; O15-C16-C17-C18 96°; hydrogen bond N21-H···O22 2.29 Å | 2.57 |
| 4 | F1-C2-C4-C5 65°; C6-C7-C8-F9 65°; C13-C14-O15-C16 -176°; C14-O15-C16-C17 -80°; O15-C16-C17-C18 135° | 3.41 |
| 5 | F1-C2-C4-C5 -171°; C6-C7-C8-F9 -59°; C13-C14-O15-C16 -177°; C14-O15-C16-C17 -84°; O15-C16-C17-C18 129° | 3.74 |